Bonds broken and formed (computed, gas phase, 298.15 K, bond dissociation enthalpies in kJ/mol, machine-learned potential, ±3 kJ/mol):

CC(=O)Oc1ccc2nc(C(C)(C)C)[nH]c2c1 + ammonia (N) → CC(=O)ON + CC(C)(C)c1nc2ccccc2[nH]1: ΔH 155.5 kJ/mol
  broken: O-C in CC(=O)Oc1ccc2nc(C(C)(C)C)[nH]c2c1 418.2, N-H in ammonia (N) 448.6
  formed: O-N in CC(=O)ON 238.4, C-H in CC(C)(C)c1nc2ccccc2[nH]1 472.9